**Isomers of C15H27NO5S2, calculated (gas phase, 298.15 K, ±1.4 kJ/mol)**

isomer                                                            ΔH relative to the lowest isomer listed (kJ/mol)
CS(=O)(=O)[C@@H]1CC[C@@H]2CCC[C@](O)(NS(=O)(=O)C3CCC3)[C@H]2C1    6.7
CS(=O)(=O)[C@@H]1CC[C@@H]2CCC[C@@](O)(NS(=O)(=O)C3CCC3)[C@@H]2C1  32.7
CS(=O)(=O)[C@@H]1CC[C@H]2CCC[C@@](O)(NS(=O)(=O)C3CCC3)[C@@H]2C1   0.0
CS(=O)(=O)[C@@H]1CC[C@@H]2CCC[C@@](O)(NS(=O)(=O)C3CCC3)[C@H]2C1   22.1